Computed geometry (gas phase, Å, at the energy minimum):

40
C12H17F3N4O2S2
C 1.997 1.252 -0.962
N -2.427 -3.650 -2.792
C 1.835 -0.891 1.102
H -4.438 -3.790 -3.381
S -3.920 -1.588 -2.447
H -1.709 0.907 2.692
H -0.123 0.317 3.152
H 3.362 2.617 -0.100
H 3.719 1.615 -2.846
H 2.052 1.766 1.808
O -3.210 -0.417 0.532
C 0.667 -0.184 0.404
H -0.806 2.739 1.462
H 2.779 -0.574 0.660
H -1.489 0.431 -2.079
C -1.643 -2.682 -2.230
H 4.415 2.947 -2.175
H 0.137 2.670 2.947
C -0.080 2.150 2.013
C -2.260 -1.493 -1.975
F 1.895 -0.629 2.440
N -1.662 -0.335 -1.443
N 4.057 2.024 -1.988
C -0.994 -1.594 1.715
N 1.018 1.182 0.048
C -0.683 0.784 2.342
H -0.609 -2.887 -2.002
H -1.963 -1.578 2.208
C 3.103 2.007 -0.954
S -2.052 0.264 0.049
C 1.197 2.070 1.188
H 1.420 3.060 0.793
F -1.049 -2.521 0.690
F 1.737 -2.239 0.976
H 1.778 0.626 -1.822
H 0.540 -0.739 -0.527
C -0.668 -0.212 1.166
O -2.061 1.681 -0.117
C -3.640 -3.200 -2.959
H -0.220 -1.907 2.412

Structure: N/C=C/N1CCC[C@@](CF)(S(=O)(=O)Nc2cncs2)[C@@H]1C(F)F

40
C12H17F3N4O2S2
H -0.505 1.821 -0.951
H -0.770 1.410 0.739
N -0.793 -1.832 0.240
H 0.065 -3.705 0.612
H -2.564 -5.471 2.034
H 1.943 -0.854 -1.672
N 2.449 2.108 -0.880
C -1.991 -3.826 1.014
C 0.604 0.104 -0.261
C 0.414 -1.138 0.656
F 0.824 0.521 -2.627
H 1.986 4.369 0.754
H 0.218 -1.246 -1.884
O 3.134 0.123 0.360
F -0.587 -0.147 2.589
H 1.255 -1.813 0.471
H -0.051 5.884 -2.562
O 1.659 1.823 1.435
S 2.045 1.049 0.302
H 1.389 -0.315 2.465
H -2.759 0.798 -0.564
C 0.928 -0.459 -1.647
C 0.502 5.179 -1.962
F 0.478 -2.036 2.825
S 0.971 3.656 -2.614
H -1.136 -5.645 1.244
C 1.598 4.350 -0.251
H -1.789 -0.112 -1.707
H -2.942 -3.323 1.111
C 0.494 -0.851 2.163
C -0.643 0.992 -0.258
C 1.766 3.311 -1.118
H -2.780 -1.716 -0.262
C -1.867 0.178 -0.658
H 2.944 1.685 -1.650
N 0.868 5.405 -0.735
C -2.033 -1.069 0.198
H -2.391 -0.809 1.199
C -0.880 -3.175 0.654
N -2.053 -5.225 1.199

Structure: N/C=C/N1CCC[C@@](CF)(S(=O)(=O)Nc2cncs2)[C@H]1C(F)F

40
C12H17F3N4O2S2
H -0.982 2.059 -1.954
C 1.966 0.279 2.291
H -1.023 -1.578 -0.683
H -0.578 -3.190 0.503
F -3.455 -1.032 -0.293
C -1.202 -0.501 -0.682
H 4.349 2.442 2.464
H 0.405 0.017 -3.733
H -0.804 1.653 1.882
H -1.573 -2.445 2.946
H 0.771 2.005 -2.062
O 2.441 0.122 -1.962
F -3.074 0.910 -1.203
N 2.711 1.222 2.952
H 1.178 -1.628 0.626
H -0.710 -1.273 -3.235
S 3.728 0.976 0.600
C -0.462 -0.221 -3.119
C -1.478 -0.743 1.753
C -2.650 -0.378 -1.173
C -0.002 2.120 -0.045
H 0.988 1.920 0.360
C 3.655 1.668 2.177
F -1.529 0.528 -3.594
N 1.808 -0.952 0.166
C -1.044 1.454 0.839
N -0.998 -0.000 0.665
N -0.174 -2.761 1.328
H 1.131 -0.201 2.780
C -0.086 1.649 -1.491
H -2.181 -0.237 2.407
H -0.148 3.200 -0.016
C -1.124 -1.993 2.073
S 1.437 -0.724 -1.399
H -2.812 -0.809 -2.158
O 1.198 -2.044 -1.902
H -2.040 1.857 0.637
H 0.187 -3.518 1.892
C -0.177 0.130 -1.646
C 2.354 0.019 1.007

Structure: N/C=C\N1CCC[C@@](CF)(S(=O)(=O)Nc2cncs2)[C@@H]1C(F)F

40
C12H17F3N4O2S2
C 1.753 2.651 -0.173
O 3.271 -1.599 0.151
F 0.863 -1.062 -2.116
C -1.842 1.883 -0.804
O 1.821 -1.217 2.138
H -1.083 -0.005 -2.479
F -1.883 0.738 1.719
F 0.101 1.304 2.407
C -0.140 0.429 0.170
H -3.611 1.299 -1.741
C -2.555 1.107 -1.628
S -0.346 -3.508 2.449
N -2.073 -0.034 -2.281
H 1.140 -2.831 -0.717
H -1.615 -2.511 -0.761
C 1.363 0.149 -0.085
H -2.690 -3.964 2.999
H 2.192 1.346 1.498
H 2.668 -0.245 -1.757
C -1.431 -2.857 0.246
C 0.247 2.851 -0.059
H -0.726 -0.363 -0.298
C 1.621 -0.014 -1.580
C 2.234 1.320 0.412
H -0.053 3.678 -0.702
H -2.330 2.699 -0.289
N -0.465 1.666 -0.534
H 1.319 0.887 -2.102
H -0.032 3.111 0.966
C -0.202 -2.900 0.842
H 2.265 3.464 0.341
H -0.450 -0.577 2.108
C -2.043 -3.633 2.201
N -2.475 -3.280 1.025
H -2.593 -0.262 -3.112
S 1.991 -1.352 0.729
H 2.039 2.717 -1.224
C -0.572 0.397 1.645
H 3.271 1.138 0.129
N 1.049 -2.620 0.267

Structure: N/C=C\N1CCC[C@@](CF)(S(=O)(=O)Nc2cncs2)[C@H]1C(F)F

23
C8H14O
H 2.202 2.384 0.227
H -1.480 -1.687 1.378
O 0.224 1.813 0.005
C -0.695 -0.983 1.642
H -1.899 0.741 1.005
H 0.508 -1.903 -2.685
H 1.048 1.032 1.712
C 0.261 0.811 0.980
H -1.577 -0.923 -2.350
C 0.790 -1.659 -1.670
H 1.771 -1.970 -1.336
C 1.504 2.048 -0.546
H 1.902 1.147 -1.018
C -0.044 -1.001 -0.859
C -1.069 0.517 1.671
H -1.244 0.985 2.636
H -1.494 0.511 -1.315
H -2.191 -0.983 -0.698
C -1.404 -0.575 -1.334
C 0.373 -0.689 0.549
H 1.396 2.827 -1.295
H -0.230 -1.308 2.570
H 1.350 -1.135 0.731

Structure: C=C(C)[C@@H]1CC[C@@H]1OC

15
C6H6N2O
C -3.177 0.486 -1.126
O -1.403 1.847 -0.340
C 1.380 -1.468 1.043
H 2.275 0.343 0.264
C 1.505 -0.376 -0.016
C -1.818 0.622 -0.720
C -0.089 1.653 -0.023
H 1.808 -0.818 -0.966
H 0.456 2.513 0.316
N -4.281 0.381 -1.456
H 0.599 -2.173 0.767
H 1.125 -1.040 2.011
N -0.918 -0.305 -0.676
C 0.222 0.349 -0.223
H 2.316 -2.013 1.144

Structure: CCc1coc(C#N)n1